## Calculated isomers (isolated molecules, 298.15 K, ±0.3 kcal/mol)

### C13H20O3

isomer: enthalpy above the lowest of these (kcal/mol)
C=C[C@@H]1CC[C@H](OC(=O)[C@@H]2CCCOC2)C1: 0.8
C=C[C@@H]1CC[C@H](OC(=O)[C@H]2CCCOC2)C1: 1.0
C=C[C@@H]1CC[C@@H](OC(=O)[C@H]2CCCOC2)C1: 0.0
C=C[C@@H]1CC[C@@H](OC(=O)[C@@H]2CCCOC2)C1: 0.3

### C10H15N5O2

CC(=O)N[C@@H](CO)/C(=C\c1c[nH]nn1)N1CC1: 0.0
CC(=O)N[C@@H](CO)/C(=C/c1c[nH]nn1)N1CC1: 1.0